# Electron affinities of radicals, calculated (isolated molecules, 298.15 K, ±0.03 eV)

radical,anion,electron affinity (eV)
C=CC[N]C=CN(C)C,C=CC[N-]C=CN(C)C,0.844
CC1CC[C](C(N)=O)CC1,CC1CC[C-](C(N)=O)CC1,1.359
[NH]Cc1cccc(S(=O)(=O)NCF)c1,[NH-]Cc1cccc(S(=O)(=O)NCF)c1,1.572
O=C1[CH]CC(C(F)(F)F)CC1C(F)(F)F,O=C1[CH-]CC(C(F)(F)F)CC1C(F)(F)F,2.368
C#Cc1cc2ccc(S([CH2])(=O)=O)cc2o1,C#Cc1cc2ccc(S([CH2-])(=O)=O)cc2o1,2.494
O=C1CCC(C(F)(F)F)C[C]1C(F)(F)F,O=C1CCC(C(F)(F)F)C[C-]1C(F)(F)F,2.787
CC1CCC(C([NH])=O)CC1,CC1CCC(C([NH-])=O)CC1,2.864
NCc1cccc(S(=O)(=O)[N]CF)c1,NCc1cccc(S(=O)(=O)[N-]CF)c1,3.679
[C]#Cc1cc2ccc(S(C)(=O)=O)cc2o1,[C-]#Cc1cc2ccc(S(C)(=O)=O)cc2o1,3.819